Reaction energies, computed (gas phase, 298.15 K, machine-learned potential, ±0.7 kcal/mol)

reaction                                                                                            type                                          reaction enthalpy (kcal/mol)
C=CC(OC(C)=O)C(F)(F)F + hydrogen bromide, Br ⇌ CC(=O)OC(C(C)Br)C(F)(F)F                             addition of hydrogen bromide to the C=C bond  -17.5
C=CC(OC(C)=O)C(F)(F)F + water, O ⇌ CC(=O)OC(C(C)O)C(F)(F)F                                          addition of water to the C=C bond             -12.8
CC=C(O)CCC + chlorine, ClCl ⇌ CC=C(O)CCCCl + hydrogen chloride, Cl                                  chlorination of a saturated carbon            -29.8
CC=C(O)CCC + methane, C ⇌ ethane, CC + CC=C(O)CC                                                    exchange of groups with methane               3.0
CC(=O)Nc1cscc1O + methane, C ⇌ ethane, CC + O=CNc1cscc1O                                            exchange of groups with methane               9.9
CC(=O)Nc1cscc1O + chlorine, ClCl ⇌ CC(=O)Nc1csc(Cl)c1O + hydrogen chloride, Cl                      chlorination of the aromatic ring             -25.0
C=Cc1cc(N)nc(C(C)C)c1 + 1,3-butadiene, C=CC=C ⇌ CC(C)c1cc(C2CC=CCC2)cc(N)n1                         Diels-Alder reaction with 1,3-butadiene       -37.9
C=Cc1cc(N)nc(C(C)C)c1 + methane, C ⇌ C=Cc1cc(C)nc(N)c1 + propane, CCC                               exchange of groups with methane               4.5
NC1NC(=O)C1CCl + chlorine, ClCl ⇌ NC1NC(=O)C1(Cl)CCl + hydrogen chloride, Cl                        chlorination of a saturated carbon            -28.6
NC1NC(=O)C1CCl + methane, C ⇌ CC1C(=O)NC1N + chloromethane, CCl                                     exchange of groups with methane               3.6
NCc1cc2cccc(C3CC3)c2[nH]1 + methane, C ⇌ methylamine, CN + Cc1cc2cccc(C3CC3)c2[nH]1                 exchange of groups with methane               5.4
NCc1cc2cccc(C3CC3)c2[nH]1 + chlorine, ClCl ⇌ NCc1cc2cccc(C3(Cl)CC3)c2[nH]1 + hydrogen chloride, Cl  chlorination of a saturated carbon            -29.7
NCC(=O)C=C(O)c1ccc(Cl)cc1 + hydrogen bromide, Br ⇌ NCC(=O)CC(O)(Br)c1ccc(Cl)cc1                     addition of hydrogen bromide to the C=C bond  -3.9
NCC(=O)C=C(O)c1ccc(Cl)cc1 + chlorine, ClCl ⇌ NCC(=O)C=C(O)c1ccc(Cl)c(Cl)c1 + hydrogen chloride, Cl  chlorination of the aromatic ring             -26.8
NC(=O)N1CCOC(C(=O)O)C1 + water, O ⇌ ammonia, N + O=C(O)C1CN(C(=O)O)CCO1                             hydrolysis of the C(=O)-N bond                -0.8
NC(=O)N1CCOC(C(=O)O)C1 ⇌ NC(=O)N1CCOCC1 + carbon dioxide, O=C=O                                     loss of carbon dioxide                        -6.0